# Geometry (calculated, isolated molecules, Å, at the energy minimum)

## CC(=O)CC(=O)/C=C(\O)c1ccc(Cl)cc1, C12H11ClO3

27
C12H11ClO3
O 0.622 1.605 1.468
C 1.617 -3.045 1.344
H -0.585 1.598 -4.487
H -3.153 0.633 -1.249
H 1.710 0.355 3.178
C -1.184 2.031 -3.693
H -1.995 2.621 -4.122
H 2.913 -1.599 4.127
Cl 3.157 -4.264 3.191
C 0.962 -0.722 1.483
C 2.318 -2.903 2.536
H 0.415 -2.061 -0.114
H -2.938 2.361 -1.677
O -1.087 2.699 -0.070
C -1.385 1.565 -0.472
C -1.769 0.946 -2.833
H -1.057 -0.581 -0.389
C 1.684 -0.598 2.672
C 0.243 0.446 0.949
H 1.610 -3.996 0.833
C -2.443 1.402 -1.546
H -0.585 2.708 -3.083
C 0.941 -1.953 0.823
C -0.745 0.371 0.008
O -1.690 -0.229 -3.110
H 0.064 2.299 1.028
C 2.359 -1.688 3.205

Rotational constants (GHz): 1.121, 0.182, 0.162

## CN(/C=C/C1CC1)Cc1ccc([N+](=O)[O-])cc1, C13H16N2O2

33
C13H16N2O2
C -0.954 0.675 -0.247
C -1.844 -2.308 -2.425
C 3.267 2.335 1.335
N -3.999 -3.374 -2.940
C 4.665 1.991 1.785
C -3.219 -2.344 -2.244
H 1.284 1.920 -0.421
C -3.880 -1.447 -1.422
H -0.077 -0.213 2.287
H -1.372 -3.031 -3.071
C 0.206 -0.723 1.357
C -1.749 -0.410 -0.930
C -3.130 -0.480 -0.764
C 3.798 2.867 2.642
C 2.221 1.296 1.348
H -1.560 1.117 0.556
C 1.295 1.195 0.385
H 1.155 -1.231 1.516
H -3.627 0.224 -0.110
N 0.325 0.199 0.249
H 5.492 2.447 1.263
H 2.247 0.590 2.170
O -3.391 -4.160 -3.652
O -5.209 -3.383 -2.768
H 4.038 3.917 2.701
C -1.113 -1.333 -1.762
H -0.548 -1.470 1.121
H -0.040 -1.286 -1.874
H -0.754 1.470 -0.967
H 3.389 2.440 3.546
H 4.837 0.976 2.114
H 3.193 3.051 0.527
H -4.949 -1.517 -1.304

Rotational constants (GHz): 1.989, 0.137, 0.133